Relaxed molecules: computed positions (Å); atoms in no particular order

17
C5H8ClN3
H 0.982 -1.196 -1.306
H -1.588 1.387 -3.022
H -0.425 -1.047 2.909
Cl -1.772 -0.927 -3.427
H -0.774 1.392 1.455
N 0.327 -0.370 2.885
N -1.074 1.282 -0.569
H 0.887 -0.521 3.712
C 0.405 -0.417 -0.843
C -0.519 0.459 -1.454
C -0.912 0.553 -2.880
C 0.385 -0.068 0.489
H 1.444 -1.593 1.501
H 2.048 0.029 1.802
H -0.053 0.653 -3.535
N -0.501 0.946 0.598
C 1.137 -0.559 1.682

Bonds of each atom but hydrogen, with their lengths:
Cl4: C11 1.797
N6: H3 1.012, H8 1.010, C17 1.463
N7: C10 1.330, N16 1.343
C9: H1 1.074, C10 1.412, C12 1.377
C10: N7 1.330, C9 1.412, C11 1.482
C11: H2 1.083, Cl4 1.797, C10 1.482, H15 1.085
C12: C9 1.377, N16 1.351, C17 1.493
N16: H5 1.004, N7 1.343, C12 1.351
C17: N6 1.463, C12 1.493, H13 1.094, H14 1.091

Aromatic bonds: N7:C10, N7:N16, C9:C10, C9:C12, C12:N16

SMILES: NCc1cc(CCl)n[nH]1

Atoms in the order of the SMILES: N6, C17, C12, C9, C10, C11, Cl4, N7, N16

---

24
C10H11NO2
H 0.668 -0.668 1.150
H -0.227 2.810 2.053
N 0.511 0.326 1.082
H -2.611 -3.484 -0.205
C -2.497 -2.771 0.601
H -2.978 -2.999 1.541
C 0.944 1.030 2.215
H -0.222 1.009 -2.800
C -1.145 -1.320 -0.828
H -1.697 -0.952 1.259
H 1.157 2.876 3.185
H -1.354 -2.003 -1.646
C 2.810 0.028 -2.522
C -0.371 -0.257 -1.099
H -0.250 -0.715 -3.182
C 0.142 0.028 -2.488
C -0.015 0.803 -0.102
C 0.807 2.519 2.223
O 1.406 0.390 3.132
H 1.386 2.955 1.413
O -0.160 1.979 -0.360
C 1.605 0.030 -2.531
H 3.871 0.033 -2.527
C -1.786 -1.649 0.436

Bonds of each atom but hydrogen, with their lengths:
N3: H1 1.009, C7 1.402, C17 1.381
C5: H4 1.082, H6 1.080, C24 1.339
C7: N3 1.402, C18 1.495, O19 1.210
C9: H12 1.086, C14 1.343, C24 1.455
C13: C22 1.205, H23 1.061
C14: C9 1.343, C16 1.508, C17 1.498
C16: H8 1.092, C14 1.508, H15 1.090, C22 1.464
C17: N3 1.381, C14 1.498, O21 1.213
C18: H2 1.088, C7 1.495, H11 1.084, H20 1.087
O19: C7 1.210
O21: C17 1.213
C22: C13 1.205, C16 1.464
C24: C5 1.339, C9 1.455, H10 1.082

Double bonds: C5=C24, C7=O19, C9=C14, C17=O21
Triple bond: C13#C22

SMILES: C#CC/C(=C/C=C)C(=O)NC(C)=O

Atoms in the order of the SMILES: C13, C22, C16, C14, C9, C24, C5, C17, O21, N3, C7, C18, O19